**Heats of reaction, computed (isolated molecules, 298.15 K, ±3 kJ/mol)**

reaction                                                                          reaction enthalpy (kJ/mol)  ΔG (kJ/mol)  log10 K
C#CCC=COCC(=C)C + water (O) = C#CCCC(O)OCC(=C)C                                   -70                         -20          3.5
C#CCC=COCC(=C)C + hydrogen ([H][H]) = C=CCC=COCC(=C)C                             -171                        -132         23.1
C#CCC=COCC(=C)C + hydrogen bromide (Br) = C#CCCC(Br)OCC(=C)C                      -83                         -38          6.6
C#CCC=COCC(=C)C + chlorine (ClCl) = C#CC(Cl)C=COCC(=C)C + hydrogen chloride (Cl)  -112                        -110         19.3
C#CCC=COCC(=C)CC(C)=O + hydroxylamine (NO) = C#CCC=COCC(=C)CC(C)=NO + water (O)   -41                         -34          6.0
C#CCC=COCC(=C)CC(C)=O + 1,3-butadiene (C=CC=C) = C#CCC1CC=CCC1OCC(=C)CC(C)=O      -169                        -105         18.4
C#CCC=COCC(=C)CC(C)=O + 1,3-butadiene (C=CC=C) = C#CCC=COCC1(CC(C)=O)CC=CCC1      -166                        -102         17.8
C#CCC=COCC(=C)CC(C)=O + water (O) = C#CCC(O)COCC(=C)CC(C)=O                       -42                         5            -1.0
C=C(Br)COC=COC(C)=O + hydrogen ([H][H]) = C=C(Br)COCCOC(C)=O                      -121                        -85          14.9
C=C(Br)COC=COC(C)=O + water (O) = CC(=O)OC=COCC(Br)CO                             -40                         8            -1.4
C=C(Br)COC=COC(C)=O + water (O) = CC(=O)OC=COCC(C)(O)Br                           -74                         -28          5.0
C=C(Br)COC=COC(C)=O + water (O) = C=C(Br)COC=CO + acetic acid (CC(=O)O)           -6                          -15          2.6